Calculated bonds broken and formed (isolated molecules, 298.15 K, bond dissociation enthalpies in kcal/mol, machine-learned potential, ±0.5 kcal/mol):

C=COC(=O)Cc1ccc(OC)cc1 + O (water) → C=COC(=O)CO + COc1ccccc1 (anisole); broken C-C in C=COC(=O)Cc1ccc(OC)cc1 99.0, O-H in O (water) 118.6; formed C-O in C=COC(=O)CO 90.2, C-H in COc1ccccc1 (anisole) 113.7; ΔH 217.6 - 203.9 = 13.7 kcal/mol

C#CCC(=O)OCC + S (hydrogen sulfide) → C#CS (mercaptoacetylene) + CCOC(C)=O (ethyl acetate); broken C-C in C#CCC(=O)OCC 118.6, S-H in S (hydrogen sulfide) 90.9; formed C-S in C#CS (mercaptoacetylene) 107.5, C-H in CCOC(C)=O (ethyl acetate) 98.5; ΔH 209.5 - 206.0 = 3.5 kcal/mol

C#CCC(=O)OCC#N + Cl (hydrogen chloride) → C#CCl (chloroacetylene) + CC(=O)OCC#N; broken C-C in C#CCC(=O)OCC#N 118.1, Cl-H in Cl (hydrogen chloride) 103.0; formed C-Cl in C#CCl (chloroacetylene) 109.6, C-H in CC(=O)OCC#N 98.6; ΔH 221.1 - 208.2 = 12.9 kcal/mol

C#CCC(=O)OCC(C)(C)C + Br (hydrogen bromide) → C#CBr (bromoacetylene) + CC(=O)OCC(C)(C)C; broken C-C in C#CCC(=O)OCC(C)(C)C 118.8, Br-H in Br (hydrogen bromide) 87.2; formed C-Br in C#CBr (bromoacetylene) 95.3, C-H in CC(=O)OCC(C)(C)C 98.5; ΔH 206.0 - 193.8 = 12.2 kcal/mol